Binding of pairs of molecules (computed, gas phase, best geometry found, against the relaxed molecules far apart, machine-learned potential, ±0.4 kJ/mol)

pair	binding energy (kJ/mol)
C=C[C@@H](N)O with dimethyl ether, COC	18
COC/N=C/Cl with hydrogen bromide, Br	22
C=C[C@@H]1CCO1 with methane, C	7
C[C@@H](O)[C@@H](C)O with pyrrole, c1cc[nH]c1	27